## Geometry and vibrations, computed (gas phase, Å, at the energy minimum)

### NCc1ccc(C=O)cc1Cc1ccccc1, C15H15NO

32
NCc1ccc(C=O)cc1Cc1ccccc1 C15H15NO
N 1.5972 -1.1572 -1.6486
C 0.2476 -0.7794 -2.0698
C -0.2600 0.5264 -1.4999
C 0.0981 1.7088 -2.1463
C -0.2875 2.9475 -1.6512
C -1.0549 3.0125 -0.4940
C -1.4717 4.3266 0.0328
O -2.1418 4.4850 1.0283
C -1.4306 1.8353 0.1536
C -1.0456 0.5918 -0.3310
C -1.4702 -0.6530 0.4108
C -0.3222 -1.3807 1.0731
C 0.6076 -0.6829 1.8464
C 1.6717 -1.3469 2.4444
C 1.8234 -2.7205 2.2757
C 0.8998 -3.4243 1.5128
C -0.1662 -2.7560 0.9178
H 2.2393 -0.3979 -1.8386
H 1.6162 -1.3068 -0.6467
H -0.4212 -1.5985 -1.8123
H 0.2488 -0.7042 -3.1577
H 0.6857 1.6517 -3.0545
H -0.0030 3.8587 -2.1624
H -1.1229 5.1943 -0.5557
H -2.0383 1.9121 1.0465
H -1.9809 -1.3407 -0.2650
H -2.1998 -0.3645 1.1696
H 0.5045 0.3882 1.9655
H 2.3857 -0.7923 3.0369
H 2.6564 -3.2353 2.7324
H 1.0115 -4.4901 1.3721
H -0.8768 -3.3075 0.3150

Harmonic vibrations (cm^-1): 34, 46, 58, 72, 116, 145, 160, 189, 214, 236, 261, 286, 348, 372, 409, 410, 439, 470, 478, 557, 568, 628, 630, 650, 711, 735, 744, 770, 792, 832, 847, 862, 887, 908, 915, 937, 955, 977, 989, 991, 1008, 1019, 1022, 1050, 1097, 1101, 1112, 1162, 1172, 1174, 1191, 1201, 1224, 1229, 1263, 1297, 1321, 1342, 1343, 1368, 1370, 1394, 1416, 1459, 1484, 1489, 1504, 1530, 1532, 1621, 1632, 1651, 1655, 1662, 1752, 2927, 3041, 3057, 3084, 3110, 3164, 3170, 3174, 3180, 3182, 3188, 3198, 3209, 3491, 3575
Zero-point energy: 695.2 kJ/mol
Entropy at 298.15 K (vibrations below 60 cm^-1 counted as 60): 513.3 J/(mol K)
Rotational constants (GHz): 0.860, 0.292, 0.250

### NCc1ccc(CC(=O)[C@]2(NO)Cc3[nH]ccc3S2)c(B(O)O)c1, C15H18BN3O4S

42
NCc1ccc(CC(=O)[C@]2(NO)Cc3[nH]ccc3S2)c(B(O)O)c1 C15H18BN3O4S
N 4.2727 4.9724 -0.1843
C 3.6099 4.4043 -1.3557
C 2.5287 3.4346 -0.9527
C 1.3248 3.3875 -1.6457
C 0.3351 2.4801 -1.2834
C 0.5285 1.5916 -0.2308
C -0.5964 0.6725 0.1612
C -0.4626 -0.7577 -0.3165
O 0.4535 -1.1470 -1.0075
C -1.5041 -1.7472 0.2097
N -1.2456 -1.8535 1.6598
O -0.1044 -2.6964 1.8697
C -1.4843 -3.0986 -0.5316
C -2.8812 -3.5856 -0.3940
N -3.4949 -4.7918 -0.5723
C -4.8504 -4.6318 -0.4054
C -5.1118 -3.3091 -0.1231
C -3.8493 -2.6614 -0.1187
S -3.2038 -1.0407 0.0811
C 1.7434 1.6196 0.4778
B 2.0845 0.6166 1.6332
O 1.9910 -0.7447 1.4700
O 2.5182 1.0913 2.8284
C 2.7164 2.5538 0.1118
H 3.6204 5.5364 0.3450
H 5.0295 5.5790 -0.4687
H 4.3698 3.8720 -1.9320
H 3.1715 5.1529 -2.0251
H 1.1501 4.0726 -2.4659
H -0.6065 2.4748 -1.8177
H -1.5409 1.0495 -0.2408
H -0.7354 0.6275 1.2439
H -2.0158 -2.3813 2.0609
H 0.5918 -2.0687 2.1029
H -1.2088 -2.9408 -1.5761
H -0.7274 -3.7317 -0.0729
H -3.0367 -5.6623 -0.7626
H -5.5191 -5.4700 -0.4824
H -6.0812 -2.8823 0.0609
H 1.8127 -0.9803 0.5521
H 2.7653 0.3843 3.4291
H 3.6429 2.6095 0.6683

Harmonic vibrations (cm^-1): 21, 27, 35, 50, 59, 78, 93, 114, 121, 129, 130, 173, 176, 201, 209, 234, 237, 266, 279, 292, 326, 334, 361, 367, 376, 421, 435, 449, 464, 482, 518, 530, 536, 559, 572, 586, 604, 625, 643, 651, 684, 705, 711, 724, 741, 760, 771, 807, 834, 840, 845, 867, 895, 901, 919, 934, 942, 950, 975, 1007, 1012, 1020, 1022, 1042, 1073, 1079, 1090, 1115, 1138, 1150, 1162, 1179, 1187, 1200, 1218, 1230, 1237, 1249, 1281, 1286, 1316, 1332, 1346, 1361, 1364, 1407, 1419, 1434, 1435, 1449, 1462, 1480, 1495, 1508, 1515, 1518, 1532, 1604, 1620, 1651, 1661, 1759, 2990, 3037, 3052, 3052, 3080, 3119, 3162, 3179, 3185, 3260, 3278, 3481, 3503, 3593, 3688, 3729, 3769, 3848
Zero-point energy: 868.6 kJ/mol
Entropy at 298.15 K (vibrations below 60 cm^-1 counted as 60): 660.5 J/(mol K)
Rotational constants (GHz): 0.582, 0.103, 0.094

### NCc1ccc(C[C@H](S)[C@H](OC(F)(F)F)c2cnno2)c(S)c1, C13H14F3N3O2S2

37
NCc1ccc(C[C@H](S)[C@H](OC(F)(F)F)c2cnno2)c(S)c1 C13H14F3N3O2S2
N 1.5198 4.0860 -0.8542
C 0.2467 4.1027 -0.1335
C -0.4022 2.7486 -0.2335
C -0.7937 2.0477 0.9001
C -1.2983 0.7570 0.7862
C -1.4066 0.1236 -0.4493
C -1.7507 -1.3384 -0.5054
C -0.5256 -2.2219 -0.7953
S -1.0200 -3.9098 -1.2452
C 0.5141 -2.2473 0.3321
O -0.1673 -2.5247 1.5620
C 0.4098 -3.4376 2.3677
F 1.6901 -3.1705 2.6151
F -0.2558 -3.4480 3.5053
F 0.3681 -4.6662 1.8439
C 1.2834 -0.9609 0.4616
C 1.8585 -0.1363 -0.4496
N 2.4583 0.8759 0.2594
N 2.2923 0.7095 1.4932
O 1.5361 -0.4848 1.6778
C -1.0736 0.8612 -1.5972
S -1.0907 0.1918 -3.2392
C -0.5791 2.1560 -1.4824
H 1.9755 4.9854 -0.7816
H 2.1385 3.3986 -0.4398
H 0.3367 4.3676 0.9253
H -0.3916 4.8540 -0.6023
H -0.6687 2.4925 1.8783
H -1.5551 0.2023 1.6798
H -2.1905 -1.6503 0.4416
H -2.4905 -1.5479 -1.2771
H -0.0241 -1.8539 -1.6933
H -1.6218 -4.1971 -0.0844
H 1.2178 -3.0532 0.1204
H 1.8696 -0.1654 -1.5227
H -2.1205 -0.6485 -3.0937
H -0.2891 2.7022 -2.3704

Harmonic vibrations (cm^-1): 17, 39, 40, 46, 69, 70, 85, 92, 102, 120, 135, 153, 168, 178, 200, 218, 228, 257, 267, 293, 311, 335, 342, 353, 405, 433, 442, 458, 473, 498, 512, 540, 618, 623, 636, 671, 683, 688, 693, 695, 723, 744, 789, 813, 832, 838, 872, 887, 893, 909, 917, 931, 958, 978, 986, 1000, 1017, 1040, 1067, 1080, 1089, 1115, 1134, 1160, 1180, 1187, 1207, 1231, 1242, 1252, 1260, 1276, 1285, 1302, 1311, 1319, 1328, 1348, 1360, 1372, 1409, 1424, 1426, 1440, 1498, 1518, 1528, 1600, 1612, 1650, 1664, 2700, 2709, 2998, 3059, 3060, 3067, 3075, 3111, 3171, 3185, 3189, 3289, 3491, 3586
Zero-point energy: 699.1 kJ/mol
Entropy at 298.15 K (vibrations below 60 cm^-1 counted as 60): 657.4 J/(mol K)
Rotational constants (GHz): 0.350, 0.174, 0.137

### NCc1ccc(CCc2ccnc(S(=O)(=O)c3nnco3)c2)cc1, C16H16N4O3S

40
NCc1ccc(CCc2ccnc(S(=O)(=O)c3nnco3)c2)cc1 C16H16N4O3S
N -0.9078 -1.0691 -3.5845
C -1.9771 -1.8267 -2.9364
C -2.1107 -1.5792 -1.4536
C -3.0338 -0.6593 -0.9559
C -3.0833 -0.3588 0.4008
C -2.2091 -0.9702 1.2988
C -2.1382 -0.5160 2.7302
C -1.4028 0.8377 2.8548
C -0.0343 0.7700 2.2449
C 1.0938 0.4519 2.9932
C 2.3303 0.3101 2.3664
N 2.4988 0.4340 1.0506
C 1.4078 0.7413 0.3575
S 1.6412 0.7998 -1.3988
O 0.5923 1.5775 -1.9699
O 1.9452 -0.5060 -1.8865
C 3.1475 1.7320 -1.5092
N 3.2770 3.0005 -1.3307
N 4.6430 3.2580 -1.4852
C 5.1825 2.1159 -1.7417
O 4.3046 1.0916 -1.7743
C 0.1421 0.9455 0.8700
C -1.3122 -1.9176 0.8071
C -1.2641 -2.2184 -0.5488
H -1.0295 -0.0794 -3.4050
H -0.0148 -1.3071 -3.1690
H -1.7904 -2.8861 -3.1145
H -2.9171 -1.5811 -3.4316
H -3.7147 -0.1678 -1.6398
H -3.7979 0.3712 0.7627
H -3.1381 -0.4025 3.1512
H -1.6132 -1.2627 3.3281
H -1.9875 1.6040 2.3444
H -1.3307 1.1176 3.9061
H 1.0206 0.3142 4.0637
H 3.2167 0.0796 2.9419
H 6.2175 1.9003 -1.9312
H -0.6764 1.2084 0.2150
H -0.6297 -2.4081 1.4905
H -0.5474 -2.9450 -0.9113

Harmonic vibrations (cm^-1): 21, 27, 39, 44, 54, 62, 69, 76, 105, 140, 140, 175, 192, 243, 254, 266, 290, 315, 322, 334, 346, 377, 392, 413, 418, 449, 466, 483, 526, 564, 587, 621, 649, 654, 657, 706, 715, 739, 755, 757, 820, 836, 852, 861, 867, 870, 891, 921, 939, 953, 963, 964, 972, 975, 984, 993, 999, 1009, 1020, 1039, 1107, 1111, 1114, 1133, 1137, 1158, 1165, 1190, 1200, 1214, 1226, 1233, 1240, 1258, 1291, 1316, 1320, 1328, 1339, 1356, 1370, 1376, 1392, 1405, 1434, 1452, 1490, 1497, 1498, 1504, 1534, 1543, 1551, 1598, 1621, 1645, 1661, 1675, 3044, 3048, 3050, 3092, 3094, 3105, 3157, 3161, 3176, 3178, 3181, 3196, 3208, 3302, 3490, 3568
Zero-point energy: 812.9 kJ/mol
Entropy at 298.15 K (vibrations below 60 cm^-1 counted as 60): 637.7 J/(mol K)
Rotational constants (GHz): 0.359, 0.181, 0.136

### NCc1ccc(CN[C@]23NC[C@H](C=O)C[C@@H]2OC[C@@H]3N)nc1, C15H23N5O2

45
NCc1ccc(CN[C@]23NC[C@H](C=O)C[C@@H]2OC[C@@H]3N)nc1 C15H23N5O2
N -2.8198 2.5509 5.3906
C -2.6154 3.1199 4.0579
C -1.6646 2.3506 3.1785
C -0.2840 2.5047 3.2763
C 0.5488 1.7305 2.4838
C -0.0162 0.8064 1.6075
C 0.8388 -0.0925 0.7547
N 0.3828 -0.0992 -0.6308
C 0.3850 -1.3862 -1.3104
N 1.6920 -1.9875 -1.1176
C 2.7255 -1.1836 -1.7794
C 2.4274 -0.8311 -3.2552
C 3.5348 0.0449 -3.7742
O 3.3804 1.1455 -4.2441
C 1.0414 -0.2103 -3.4419
C 0.0772 -1.1621 -2.7902
O -1.2806 -0.7651 -2.7959
C -1.9280 -1.6063 -1.8269
C -0.8319 -2.2778 -0.9685
N -1.2969 -2.4232 0.3929
N -1.3408 0.6568 1.4932
C -2.1291 1.4151 2.2589
H -1.9343 2.4827 5.8764
H -3.1708 1.6050 5.3090
H -3.5883 3.1871 3.5713
H -2.2523 4.1400 4.1835
H 0.1341 3.2338 3.9597
H 1.6230 1.8407 2.5298
H 0.8291 -1.0949 1.1884
H 1.8740 0.2541 0.8096
H -0.5360 0.3171 -0.6996
H 1.6844 -2.9236 -1.5050
H 3.6698 -1.7240 -1.7088
H 2.8317 -0.2554 -1.2171
H 2.4898 -1.7669 -3.8272
H 4.5517 -0.3845 -3.6869
H 0.9976 0.7638 -2.9595
H 0.8228 -0.0787 -4.5011
H 0.1673 -2.1431 -3.2875
H -2.5528 -2.3444 -2.3305
H -2.5625 -0.9793 -1.2000
H -0.6243 -3.2783 -1.3605
H -1.4683 -1.5120 0.8069
H -0.6165 -2.9092 0.9603
H -3.1961 1.2696 2.1296

Harmonic vibrations (cm^-1): 14, 29, 37, 43, 55, 92, 102, 120, 143, 158, 177, 190, 222, 226, 245, 271, 275, 301, 342, 356, 382, 399, 403, 417, 425, 447, 462, 505, 521, 547, 574, 601, 617, 649, 665, 716, 729, 747, 761, 776, 828, 842, 850, 873, 882, 891, 912, 916, 936, 956, 962, 981, 990, 998, 1016, 1022, 1041, 1048, 1062, 1080, 1099, 1117, 1130, 1141, 1145, 1156, 1172, 1192, 1200, 1206, 1226, 1232, 1239, 1256, 1262, 1275, 1279, 1285, 1301, 1308, 1324, 1333, 1366, 1373, 1374, 1381, 1388, 1394, 1399, 1424, 1426, 1434, 1442, 1474, 1482, 1493, 1497, 1513, 1520, 1524, 1527, 1616, 1650, 1667, 1676, 1777, 2901, 2917, 2986, 3021, 3023, 3047, 3052, 3054, 3055, 3073, 3096, 3102, 3102, 3132, 3152, 3168, 3198, 3463, 3493, 3515, 3550, 3578, 3582
Zero-point energy: 1015.5 kJ/mol
Entropy at 298.15 K (vibrations below 60 cm^-1 counted as 60): 618.1 J/(mol K)
Rotational constants (GHz): 0.525, 0.141, 0.126

### NCc1ccc(CN[C@]23NC[C@@H](C=O)C[C@H]2OC[C@@H]3N)nc1, C15H23N5O2

45
NCc1ccc(CN[C@]23NC[C@@H](C=O)C[C@H]2OC[C@@H]3N)nc1 C15H23N5O2
N 4.3299 3.3673 3.1138
C 2.9249 3.3303 2.7097
C 2.5385 2.1569 1.8467
C 2.3530 0.8831 2.3768
C 2.0453 -0.1688 1.5276
C 1.9227 0.0701 0.1588
C 1.5945 -1.0482 -0.8078
N 0.4354 -0.8655 -1.6635
C -0.8415 -0.5833 -1.0111
N -1.0917 -1.3814 0.1601
C -1.2583 -2.8107 -0.0445
C -2.4715 -3.0257 -0.9340
C -3.7567 -2.6492 -0.2249
O -3.8924 -2.6490 0.9743
C -2.3005 -2.2755 -2.2514
C -1.9668 -0.8184 -2.0247
O -3.0994 -0.1548 -1.4829
C -2.6591 0.8733 -0.5893
C -1.1346 0.8843 -0.6230
N -0.6474 1.7704 -1.6731
N 2.0957 1.2895 -0.3631
C 2.3921 2.2911 0.4686
H 4.5604 2.5387 3.6469
H 4.9246 3.3529 2.2949
H 2.3187 3.3327 3.6158
H 2.7041 4.2563 2.1790
H 2.4413 0.7181 3.4439
H 1.8951 -1.1679 1.9150
H 1.4756 -1.9728 -0.2406
H 2.4533 -1.1882 -1.4656
H 0.6124 -0.1561 -2.3637
H -0.4571 -1.1613 0.9128
H -0.3869 -3.2873 -0.5129
H -1.4297 -3.2694 0.9273
H -2.5710 -4.0946 -1.1571
H -4.6084 -2.4168 -0.8877
H -3.2067 -2.3403 -2.8571
H -1.4880 -2.7264 -2.8222
H -1.6720 -0.3461 -2.9666
H -3.0275 0.6406 0.4087
H -3.0747 1.8283 -0.9179
H -0.7286 1.1129 0.3695
H 0.3474 1.9280 -1.5557
H -1.1114 2.6667 -1.6192
H 2.5170 3.2662 0.0095

Harmonic vibrations (cm^-1): 23, 32, 37, 55, 66, 102, 110, 113, 150, 159, 181, 208, 223, 235, 273, 298, 310, 322, 351, 365, 370, 372, 388, 398, 417, 444, 468, 498, 551, 566, 585, 618, 641, 652, 656, 714, 745, 767, 776, 791, 806, 838, 847, 870, 879, 884, 905, 908, 921, 951, 956, 970, 985, 992, 1006, 1014, 1022, 1047, 1061, 1071, 1099, 1102, 1116, 1140, 1142, 1154, 1156, 1158, 1179, 1198, 1214, 1236, 1244, 1247, 1256, 1263, 1280, 1304, 1313, 1336, 1352, 1359, 1372, 1374, 1381, 1384, 1385, 1390, 1393, 1399, 1409, 1426, 1433, 1476, 1476, 1496, 1496, 1497, 1504, 1513, 1524, 1613, 1645, 1662, 1667, 1775, 2939, 2973, 2994, 3015, 3027, 3038, 3045, 3049, 3054, 3090, 3096, 3097, 3102, 3104, 3147, 3165, 3185, 3482, 3497, 3532, 3569, 3581, 3582
Zero-point energy: 1016.0 kJ/mol
Entropy at 298.15 K (vibrations below 60 cm^-1 counted as 60): 610.6 J/(mol K)
Rotational constants (GHz): 0.621, 0.155, 0.150